Computed reaction thermochemistry (isolated molecules, 298.15 K, ±3 kJ/mol)

| reaction | reaction enthalpy (kJ/mol) | ΔG (kJ/mol) | log10 K |
| --- | --- | --- | --- |
| NCCC(=O)OC(F)C(Br)CBr → C=CC(F)OC(=O)CCN + BrBr | 118 | 68 | -11.9 |
| CC(=O)O + Nc1cc2cccc(S)c2[nH]1 → CC(=O)Nc1cc2cccc(S)c2[nH]1 + O | -20 | -13 | 2.3 |
| CC(C)(C)c1cc(C#N)cc(F)c1[N+](=O)[O-] + O → CC(C)(C)c1cc(F)cc(C#N)c1 + O[N+](=O)[O-] | 74 | 67 | -11.8 |
| CN(C)C1CC(O)OC1=O + Cl → CN(C)C1CC(Cl)OC1=O + O | 13 | 7 | -1.2 |
| BrC1CC=CCC1c1ccco1 → BrC=Cc1ccco1 + C=CC=C | 167 | 104 | -18.3 |